Enthalpies of homolysis (calculated, gas phase, 298.15 K, ±0.02 eV)

CC=Cc1cccc(OC)c1:

bond: radicals formed | enthalpy of homolysis (eV)
- C-O: CC=Cc1cccc([O])c1 + methyl radical, [CH3] | 2.810
- C-H: [CH2]C=Cc1cccc(OC)c1 + hydrogen atom, [H] | 3.586
- C-H: [CH2]Oc1cccc(C=CC)c1 + hydrogen atom, [H] | 4.227
- C-C: methyl radical, [CH3] + [CH]=Cc1cccc(OC)c1 | 4.394
- C-O: CC=Cc1c[c]ccc1 + methoxy radical, C[O] | 4.410
- C-H: CC=[C]c1cccc(OC)c1 + hydrogen atom, [H] | 4.517
- C-H: C[C]=Cc1cccc(OC)c1 + hydrogen atom, [H] | 4.667
- C-H: CC=Cc1[c]c(OC)ccc1 + hydrogen atom, [H] | 4.854
- C-H: CC=Cc1c[c]cc(OC)c1 + hydrogen atom, [H] | 4.873
- C-H: CC=Cc1cc[c]c(OC)c1 + hydrogen atom, [H] | 4.900
- C-H: CC=Cc1[c]ccc(OC)c1 + hydrogen atom, [H] | 4.901
- C-C: [CH]=CC + COc1c[c]ccc1 | 5.046

CCC=Cc1cccc(-c2ccccc2)c1:

- C-C: methyl radical, [CH3] + [CH2]C=Cc1cccc(-c2ccccc2)c1 | 3.061
- C-H: C[CH]C=Cc1cccc(-c2ccccc2)c1 + hydrogen atom, [H] | 3.461
- C-C: ethyl radical, [CH2]C + [CH]=Cc1cccc(-c2ccccc2)c1 | 4.398
- C-H: [CH2]CC=Cc1cccc(-c2ccccc2)c1 + hydrogen atom, [H] | 4.405
- C-H: CCC=[C]c1cccc(-c2ccccc2)c1 + hydrogen atom, [H] | 4.482
- C-H: CC[C]=Cc1cccc(-c2ccccc2)c1 + hydrogen atom, [H] | 4.677
- C-H: CCC=Cc1[c]c(-c2ccccc2)ccc1 + hydrogen atom, [H] | 4.851
- C-H: CCC=Cc1c[c]cc(-c2ccccc2)c1 + hydrogen atom, [H] | 4.877
- C-H: CCC=Cc1cccc(-c2[c]cccc2)c1 + hydrogen atom, [H] | 4.879
- C-H: CCC=Cc1cccc(-c2c[c]ccc2)c1 + hydrogen atom, [H] | 4.880
- C-H: CCC=Cc1cc[c]c(-c2ccccc2)c1 + hydrogen atom, [H] | 4.896
- C-H: CCC=Cc1cccc(-c2cc[c]cc2)c1 + hydrogen atom, [H] | 4.897
- C-H: CCC=Cc1[c]ccc(-c2ccccc2)c1 + hydrogen atom, [H] | 4.908
- C-C: [CH]=CCC + [c]1cccc(-c2ccccc2)c1 | 5.072
- C-C: CCC=Cc1c[c]ccc1 + phenyl radical, [c]1ccccc1 | 5.112

CCC=Cc1cccc(C(=O)O)c1:

- C-C: methyl radical, [CH3] + [CH2]C=Cc1cccc(C(=O)O)c1 | 3.070
- C-H: C[CH]C=Cc1cccc(C(=O)O)c1 + hydrogen atom, [H] | 3.469
- C-C: ethyl radical, [CH2]C + [CH]=Cc1cccc(C(=O)O)c1 | 4.358
- C-H: [CH2]CC=Cc1cccc(C(=O)O)c1 + hydrogen atom, [H] | 4.409
- C-H: CCC=[C]c1cccc(C(=O)O)c1 + hydrogen atom, [H] | 4.527
- C-C: CCC=Cc1c[c]ccc1 + O=[C]O | 4.635
- C-H: CC[C]=Cc1cccc(C(=O)O)c1 + hydrogen atom, [H] | 4.678
- O-H: CCC=Cc1cccc(C([O])=O)c1 + hydrogen atom, [H] | 4.739
- C-O: CCC=Cc1cccc([C]=O)c1 + hydroxyl radical, [OH] | 4.749
- C-H: CCC=Cc1[c]ccc(C(=O)O)c1 + hydrogen atom, [H] | 4.862
- C-H: CCC=Cc1c[c]cc(C(=O)O)c1 + hydrogen atom, [H] | 4.897
- C-H: CCC=Cc1[c]c(C(=O)O)ccc1 + hydrogen atom, [H] | 4.904
- C-H: CCC=Cc1cc[c]c(C(=O)O)c1 + hydrogen atom, [H] | 4.951
- C-C: [CH]=CCC + O=C(O)c1c[c]ccc1 | 5.093

CCC=Cc1cccc(C(C)=O)c1:

- C-C: methyl radical, [CH3] + [CH2]C=Cc1cccc(C(C)=O)c1 | 3.073
- C-H: C[CH]C=Cc1cccc(C(C)=O)c1 + hydrogen atom, [H] | 3.508
- C-C: CCC=Cc1cccc([C]=O)c1 + methyl radical, [CH3] | 3.681
- C-H: [CH2]C(=O)c1cccc(C=CCC)c1 + hydrogen atom, [H] | 4.189
- C-C: CCC=Cc1c[c]ccc1 + acetyl radical, C[C]=O | 4.242
- C-C: ethyl radical, [CH2]C + [CH]=Cc1cccc(C(C)=O)c1 | 4.405
- C-H: [CH2]CC=Cc1cccc(C(C)=O)c1 + hydrogen atom, [H] | 4.410
- C-H: CCC=[C]c1cccc(C(C)=O)c1 + hydrogen atom, [H] | 4.487
- C-H: CC[C]=Cc1cccc(C(C)=O)c1 + hydrogen atom, [H] | 4.668
- C-H: CCC=Cc1[c]c(C(C)=O)ccc1 + hydrogen atom, [H] | 4.819
- C-H: CCC=Cc1[c]ccc(C(C)=O)c1 + hydrogen atom, [H] | 4.862
- C-H: CCC=Cc1cc[c]c(C(C)=O)c1 + hydrogen atom, [H] | 4.865
- C-H: CCC=Cc1c[c]cc(C(C)=O)c1 + hydrogen atom, [H] | 4.888
- C-C: [CH]=CCC + CC(=O)c1c[c]ccc1 | 5.080

CCC=Cc1cccc(C(F)(F)F)c1:

- C-C: methyl radical, [CH3] + [CH2]C=Cc1cccc(C(F)(F)F)c1 | 3.073
- C-H: C[CH]C=Cc1cccc(C(F)(F)F)c1 + hydrogen atom, [H] | 3.459
- C-C: ethyl radical, [CH2]C + [CH]=Cc1cccc(C(F)(F)F)c1 | 4.364
- C-H: [CH2]CC=Cc1cccc(C(F)(F)F)c1 + hydrogen atom, [H] | 4.411
- C-H: CCC=[C]c1cccc(C(F)(F)F)c1 + hydrogen atom, [H] | 4.513
- C-H: CC[C]=Cc1cccc(C(F)(F)F)c1 + hydrogen atom, [H] | 4.670
- C-C: CCC=Cc1c[c]ccc1 + F[C](F)F | 4.795
- C-H: CCC=Cc1[c]ccc(C(F)(F)F)c1 + hydrogen atom, [H] | 4.874
- C-H: CCC=Cc1c[c]cc(C(F)(F)F)c1 + hydrogen atom, [H] | 4.910
- C-H: CCC=Cc1[c]c(C(F)(F)F)ccc1 + hydrogen atom, [H] | 4.915
- C-H: CCC=Cc1cc[c]c(C(F)(F)F)c1 + hydrogen atom, [H] | 4.965
- C-C: [CH]=CCC + FC(F)(F)c1c[c]ccc1 | 5.105
- C-F: CCC=Cc1cccc([C](F)F)c1 + fluorine atom, [F] | 5.189

CCC=Cc1cccc(C(N)=O)c1:

- C-C: methyl radical, [CH3] + [CH2]C=Cc1cccc(C(N)=O)c1 | 3.067
- C-H: C[CH]C=Cc1cccc(C(N)=O)c1 + hydrogen atom, [H] | 3.506
- C-N: CCC=Cc1cccc([C]=O)c1 + amino radical, [NH2] | 4.248
- C-C: ethyl radical, [CH2]C + [CH]=Cc1cccc(C(N)=O)c1 | 4.358
- C-C: CCC=Cc1c[c]ccc1 + N[C]=O | 4.360
- C-H: [CH2]CC=Cc1cccc(C(N)=O)c1 + hydrogen atom, [H] | 4.421
- C-H: CCC=[C]c1cccc(C(N)=O)c1 + hydrogen atom, [H] | 4.518
- C-H: CC[C]=Cc1cccc(C(N)=O)c1 + hydrogen atom, [H] | 4.672
- C-H: CCC=Cc1[c]c(C(N)=O)ccc1 + hydrogen atom, [H] | 4.785
- N-H: CCC=Cc1cccc(C([NH])=O)c1 + hydrogen atom, [H] | 4.786
- C-H: CCC=Cc1cc[c]c(C(N)=O)c1 + hydrogen atom, [H] | 4.820
- C-H: CCC=Cc1[c]ccc(C(N)=O)c1 + hydrogen atom, [H] | 4.868
- C-H: CCC=Cc1c[c]cc(C(N)=O)c1 + hydrogen atom, [H] | 4.891
- C-C: [CH]=CCC + NC(=O)c1c[c]ccc1 | 5.089